**Computed isomers (gas phase, 298.15 K)**

**C5H9BrN2O3 (±0.9 kJ/mol)**

isomer: ΔH relative to the lowest isomer listed (kJ/mol)
O=[N+]([O-])CN[C@@H]1CCO[C@@H]1Br: 0.0
O=[N+]([O-])CN[C@@H]1CCO[C@H]1Br: 3.8

**C5H6N2O2 (±0.8 kJ/mol)**

N#CC[N@@]1C[C@H]1C(=O)O: 0.0
N#CC[N@@]1C[C@@H]1C(=O)O: 0.0

**C10H17F3OSi (±3 kJ/mol)**

C[Si](C)(C)[C@@H]1C=CCC[C@H]1OC(F)(F)F: 0.0
C=C[C@@H](OC/C=C/C(F)(F)F)[Si](C)(C)C: 142.6

**C6H9NO2 (±0.8 kJ/mol)**

N/C(=C\C(=O)O)C1CC1: 0.0
N/C(=C/C(=O)O)C1CC1: 23.8

**C10H11BrClN3O3 (±1.2 kJ/mol)**

C[C@@](N)(O)c1cnc(Cl)c(Br)c1C(=O)C/C=N/O: 0.0
C[C@@](N)(O)c1cnc(Cl)c(Br)c1C(=O)C/C=N\O: 5.3

**C10H12O (±0.9 kJ/mol)**

C#C/C=C/OCC(=C)C(=C)C: 0.0
C#C/C=C\OCC(=C)C(=C)C: 2.7

**C5H2F3N3 (±2 kJ/mol)**

N#Cc1nc(C(F)F)c(F)[nH]1: 0.0
C#Cc1ncn(C(F)(F)F)n1: 109.7
C#Cc1nnc(C(F)(F)F)[nH]1: 118.0
C#Cn1cnc(C(F)(F)F)n1: 150.4
C#Cn1ncnc1C(F)(F)F: 160.4

**C4H10ClFSi (±1.4 kJ/mol)**

C[Si](C)(C)[C@@H](F)Cl: 0.0
FCCC[C@@H]([SiH3])Cl: 117.4